# Bond dissociation enthalpy by substituent, computed (isolated molecules, 298.15 K, machine-learned potential, ±2 kJ/mol)

substituent: molecule; product; bond dissociation enthalpy (kJ/mol)
- mercapto: O=C(O)CCSC(=O)CS; O=C(O)C[CH]SC(=O)CS + [H]; 405.0
- dimethylphosphino: CP(C)CC(=O)SCCC(=O)O; CP(C)CC(=O)S[CH]CC(=O)O + [H]; 406.2
- methylthio: CSCC(=O)SCCC(=O)O; CSCC(=O)S[CH]CC(=O)O + [H]; 407.0
- ethynyl: C#CCC(=O)SCCC(=O)O; C#CCC(=O)S[CH]CC(=O)O + [H]; 407.4
- carboxy: O=C(O)CCSC(=O)CC(=O)O; O=C(O)C[CH]SC(=O)CC(=O)O + [H]; 408.5
- 4-cyanophenyl: N#Cc1ccc(CC(=O)SCCC(=O)O)cc1; N#Cc1ccc(CC(=O)S[CH]CC(=O)O)cc1 + [H]; 408.9
- methoxycarbonyl: COC(=O)CC(=O)SCCC(=O)O; COC(=O)CC(=O)S[CH]CC(=O)O + [H]; 409.3

- vinyl: C=CC(O)CC; C=C[CH]CC + [OH]; 342.6
- ethynyl: C#CC(O)CC; C#C[CH]CC + [OH]; 346.8
- 4-aminophenyl: CCC(O)c1ccc(N)cc1; CC[CH]c1ccc(N)cc1 + [OH]; 351.0
- cyano: CCC(O)C#N; CC[CH]C#N + [OH]; 354.0
- methoxycarbonyl: CCC(O)C(=O)OC; CC[CH]C(=O)OC + [OH]; 378.9
- carbamoyl: CCC(O)C(N)=O; CC[CH]C(N)=O + [OH]; 384.3
- chloromethyl: CCC(O)CCl; CC[CH]CCl + [OH]; 400.0
- fluoromethyl: CCC(O)CF; CC[CH]CF + [OH]; 405.5
- cyanomethyl: CCC(O)CC#N; CC[CH]CC#N + [OH]; 406.7
- hydroxymethyl: CCC(O)CO; CC[CH]CO + [OH]; 409.1
- aminomethyl: CCC(O)CN; CC[CH]CN + [OH]; 413.4
- acetoxy: CCC(O)OC(C)=O; CC[CH]OC(C)=O + [OH]; 430.4

- ethyl: CCCC(O)(C#N)CC; CCCC([O])(C#N)CC + [H]; 447.2
- isopropenyl: C=C(C)C(O)(C#N)CCC; C=C(C)C([O])(C#N)CCC + [H]; 448.3
- H: CCCC(O)C#N; CCCC([O])C#N + [H]; 450.3
- 4-pyridyl: CCCC(O)(C#N)c1ccncc1; CCCC([O])(C#N)c1ccncc1 + [H]; 452.4
- 4-cyanophenyl: CCCC(O)(C#N)c1ccc(C#N)cc1; CCCC([O])(C#N)c1ccc(C#N)cc1 + [H]; 452.7
- propynyl: CC#CC(O)(C#N)CCC; CC#CC([O])(C#N)CCC + [H]; 457.6
- phenoxy: CCCC(O)(C#N)Oc1ccccc1; CCCC([O])(C#N)Oc1ccccc1 + [H]; 458.4
- methoxycarbonyl: CCCC(O)(C#N)C(=O)OC; CCCC([O])(C#N)C(=O)OC + [H]; 467.0